Enthalpies of homolysis (calculated, gas phase, 298.15 K, ±0.5 kcal/mol)

C#Cc1nc(CN)co1:

bond,radicals formed,enthalpy of homolysis (kcal/mol)
C-C,[C]#C + NCc1co[c]n1,143.2
C-C,C#Cc1n[c]co1 + [CH2]N,104.0
C-N,C#Cc1nc([CH2])co1 + [NH2],75.2
C-H,[C]#Cc1nc(CN)co1 + [H],131.3
C-H,C#Cc1nc([CH]N)co1 + [H],81.4
N-H,C#Cc1nc(C[NH])co1 + [H],100.9
C-H,C#Cc1nc(CN)[c]o1 + [H],121.3

CC(=O)NCB(O)O:

bond,radicals formed,enthalpy of homolysis (kcal/mol)
C-C,[CH3] + O=[C]NCB(O)O,90.5
C-N,C[C]=O + [NH]CB(O)O,97.8
C-N,CC([NH])=O + [CH2]B(O)O,93.9
C-B,[CH2]NC(C)=O + O[B]O,99.9
B-O,CC(=O)NC[B]O + [OH],150.0
C-H,[CH2]C(=O)NCB(O)O + [H],98.5
N-H,CC(=O)[N]CB(O)O + [H],104.6
C-H,CC(=O)N[CH]B(O)O + [H],86.6
O-H,CC(=O)NCB([O])O + [H],114.5